**Proton affinities of CC(=O)C=O, calculated (gas phase, 298.15 K, machine-learned potential, ±1.7 kJ/mol)**

| ion formed | atom | proton affinity (kJ/mol) |
| --- | --- | --- |
| CC(=[OH+])C=O | O | 762 |
| CC(=O)C=[OH+] | O | 739 |